**Geometry, calculated (gas phase, Å, at the energy minimum)**

CC(=O)/C=C/[C@@H]1C[C@@H]1N, C7H11NO:

Rotational constants (GHz): 3.782, 0.719, 0.657

20
CC(=O)/C=C/[C@@H]1C[C@@H]1N
H -1.07 2.64 -1.84
C 0.86 1.91 -1.03
C -0.50 1.76 -1.61
H -0.47 -3.81 1.48
H 0.10 -0.70 -0.40
H 0.71 -2.68 0.80
H -0.65 2.15 0.57
H -1.27 0.34 2.15
C -0.32 0.03 0.29
C -0.27 1.43 -0.15
H 1.19 2.92 -0.83
O -1.39 -2.05 2.98
C -0.35 -2.85 1.00
H 2.60 0.89 -0.76
H -0.86 -2.86 0.04
C -0.90 -1.78 1.90
H 2.24 1.18 -2.33
N 1.84 0.94 -1.43
C -0.85 -0.37 1.45
H -0.65 0.91 -2.27

CC(=O)/C=C/[C@@H]1C[C@@H]1OC(C)=O, C9H12O3:

Rotational constants (GHz): 1.316, 0.536, 0.444

24
CC(=O)/C=C/[C@@H]1C[C@@H]1OC(C)=O
H -0.89 -1.75 3.23
H 3.98 -0.14 -0.88
C 2.32 -0.90 0.20
H -0.24 -0.06 2.97
C 3.41 0.11 0.01
C -0.74 -1.12 1.08
H 2.97 1.09 -0.10
H 0.83 -2.61 1.57
C 0.60 -1.56 1.61
O 1.70 -0.71 1.39
H -2.28 -0.44 -1.10
H 4.06 0.13 0.88
H -0.18 0.95 0.64
C -1.60 1.64 -1.44
H -3.56 1.58 -2.30
C -0.82 0.13 0.33
H -2.45 2.76 -3.05
H -2.28 1.01 -3.37
H -1.40 -1.92 0.76
C -1.62 0.34 -0.73
C -0.41 -1.05 2.57
O -0.88 2.55 -1.10
O 2.01 -1.77 -0.57
C -2.53 1.76 -2.62